## Geometry, calculated (gas phase, Å, at the energy minimum)

15
C3H6BNO4
O 1.0737 -0.5119 2.1155
C 0.4973 0.5386 1.9967
H 2.7736 0.8170 -1.3286
H 0.2563 2.0044 0.4941
C -0.1575 1.0209 0.7238
H 0.4033 1.2307 2.8519
N 1.0989 0.0353 -1.1295
B -1.0393 -0.9994 -0.8371
H -1.2207 1.1496 0.9365
C 0.0309 0.0729 -0.4193
O -2.2142 -1.0122 -0.1559
H -2.8030 -1.7034 -0.4662
O -0.8110 -1.8769 -1.8447
O 2.0460 0.9738 -0.7221
H 0.0658 -1.7393 -2.2151

Structure: O=CC/C(=N\O)B(O)O

21
C4H12BO2PS
O -2.6181 0.2172 -0.6276
C 0.8082 -0.8892 0.8892
O -2.5936 2.1456 0.7204
C -1.6652 0.0322 1.7562
H 0.8370 -0.2137 -2.8311
H 3.2240 -0.3426 -0.5613
C 0.6901 -0.7772 -1.9106
H 1.4154 -1.5919 -1.8711
H -0.9823 0.6367 2.3532
B -2.2908 0.8322 0.5429
P 0.8615 0.3538 -0.4773
H 2.9444 1.2069 -1.3787
H -2.9963 2.5249 -0.0634
H -2.3181 -0.6984 -0.6129
H 2.9932 1.1465 0.3804
C 2.6817 0.6031 -0.5107
H 1.4076 -1.7674 0.6374
H 1.2308 -0.4380 1.7894
S -0.8417 -1.5135 1.2808
H -2.4736 -0.2707 2.4270
H -0.3144 -1.1962 -1.9319

Structure: CP(C)CSCB(O)O

26
C8H15NOS
H -0.7215 -2.9627 3.4375
C -0.1346 -2.1265 1.5954
C 1.2809 -0.3845 0.5106
H -1.3358 -1.2536 3.0866
H 0.4385 -2.9995 1.2957
C 1.6684 0.4513 1.7084
H -1.5598 -1.0150 -2.4449
N -0.5770 -1.4473 -0.6707
H 1.0112 2.1095 2.5086
O 0.8004 1.5815 1.7379
H 1.9993 -1.1968 0.3826
H 1.5682 -0.1321 2.6283
C -0.4442 2.5475 -3.4701
H -0.8159 3.2346 -4.2276
H -0.8050 -0.2019 1.0013
H -1.0407 -2.3397 -0.6594
C -1.1150 -0.5517 -1.5732
H 2.7091 0.7710 1.6147
C -0.7641 -2.1154 2.7686
S -1.8844 1.7609 -2.7145
C -0.1275 -0.9797 0.6340
H 0.1171 3.1094 -2.7267
C -1.1100 0.7904 -1.4769
H -0.6855 1.3087 -0.6265
H 1.3301 0.2374 -0.3832
H 0.1977 1.8042 -3.9365

Structure: C=C[C@@H](CCO)N/C=C/SC